# Calculated conformers of CCC/C(CC(C)=O)=N\C (isolated molecules, atoms numbered as in the SMILES, hydrogens last, from a machine-learned potential, ±0.1 kcal/mol)

conformer,shape,ΔE (kcal/mol)
1,C1-C2-C3-C4 -179°; C2-C3-C4-C5 86°; C3-C4-C5-C6 81°; C4-C5-C6-C7 88°,0.00
2,C1-C2-C3-C4 -64°; C2-C3-C4-C5 -75°; C3-C4-C5-C6 -83°; C4-C5-C6-C7 -89°,0.31
3,C1-C2-C3-C4 -64°; C2-C3-C4-C5 -66°; C3-C4-C5-C6 102°; C4-C5-C6-C7 80°,0.41
4,C1-C2-C3-C4 -178°; C2-C3-C4-C5 -80°; C3-C4-C5-C6 96°; C4-C5-C6-C7 80°,0.81
5,C1-C2-C3-C4 178°; C2-C3-C4-C5 -87°; C3-C4-C5-C6 -74°; C4-C5-C6-C7 -174°,0.96